# Conformers, calculated (gas phase, atoms numbered as in the SMILES, hydrogens last, ±0.1 kcal/mol)

## CCN(O)[C@H]1CCc2nnc(N(N)/C=N/O)nc21

| conformer | shape | energy above the lowest (kcal/mol) |
| --- | --- | --- |
| 1 | C1-C2-N3-O4 -72°; C2-N3-O4-H24 130°; C2-N3-C5-C6 59°; N10-C11-N12-N13 9°; C11-N12-N13-H30 -142° | 0.00 |
| 2 | C1-C2-N3-O4 -71°; C2-N3-O4-H24 132°; C2-N3-C5-C6 59°; N10-C11-N12-N13 171°; C11-N12-N13-H30 152° | 0.51 |
| 3 | C1-C2-N3-O4 -177°; C2-N3-O4-H24 -113°; C2-N3-C5-C6 -177°; N10-C11-N12-N13 9°; C11-N12-N13-H30 -143° | 0.61 |
| 4 | C1-C2-N3-O4 -71°; C2-N3-O4-H24 116°; C2-N3-C5-C6 178°; N10-C11-N12-N13 167°; C11-N12-N13-H30 49° | 1.02 |
| 5 | C1-C2-N3-O4 61°; C2-N3-O4-H24 113°; C2-N3-C5-C6 -174°; N10-C11-N12-N13 9°; C11-N12-N13-H30 -143° | 1.26 |

## CCN(O)[C@H]1CCc2nnc(N(N)/C=N\O)nc21

| conformer | shape | energy above the lowest (kcal/mol) |
| --- | --- | --- |
| 1 | C1-C2-N3-O4 69°; C2-N3-O4-H24 -160°; C2-N3-C5-C6 61°; N10-C11-N12-N13 1°; C11-N12-N13-H30 -52°; hydrogen bond O4-H···N17 2.22 Å | 0.00 |
| 2 | C1-C2-N3-O4 68°; C2-N3-O4-H24 -164°; C2-N3-C5-C6 62°; N10-C11-N12-N13 -170°; C11-N12-N13-H30 10°; hydrogen bond O4-H···N17 2.17 Å; hydrogen bond N13-H···N17 2.18 Å | 1.21 |
| 3 | C1-C2-N3-O4 69°; C2-N3-O4-H24 -166°; C2-N3-C5-C6 62°; N10-C11-N12-N13 179°; C11-N12-N13-H30 54°; hydrogen bond O4-H···N17 2.15 Å | 1.23 |
| 4 | C1-C2-N3-O4 -71°; C2-N3-O4-H24 117°; C2-N3-C5-C6 177°; N10-C11-N12-N13 169°; C11-N12-N13-H30 19°; hydrogen bond N13-H···N17 2.07 Å; hydrogen bond N13-H···O16 2.10 Å | 1.35 |
| 5 | C1-C2-N3-O4 71°; C2-N3-O4-H24 -114°; C2-N3-C5-C6 169°; N10-C11-N12-N13 170°; C11-N12-N13-H30 121°; hydrogen bond N13-H···N17 2.07 Å | 1.94 |

## CCN(O)c1cc(NN)nn1CCOCO

| conformer | shape | energy above the lowest (kcal/mol) |
| --- | --- | --- |
| 1 | C1-C2-N3-O4 177°; C2-N3-O4-H22 -173°; C2-N3-C5-C6 -50°; C6-C7-N8-N9 166°; C7-N8-N9-H25 -26°; hydrogen bond O4-H···O14 2.00 Å; hydrogen bond O16-H···N10 2.06 Å | 0.00 |
| 2 | C1-C2-N3-O4 60°; C2-N3-O4-H22 135°; C2-N3-C5-C6 -30°; C6-C7-N8-N9 -168°; C7-N8-N9-H25 25°; hydrogen bond O4-H···O14 1.93 Å | 1.06 |
| 3 | C1-C2-N3-O4 59°; C2-N3-O4-H22 130°; C2-N3-C5-C6 97°; C6-C7-N8-N9 -36°; C7-N8-N9-H25 -29° | 2.11 |
| 4 | C1-C2-N3-O4 165°; C2-N3-O4-H22 -124°; C2-N3-C5-C6 -5°; C6-C7-N8-N9 -166°; C7-N8-N9-H25 26°; hydrogen bond O4-H···O14 1.87 Å | 3.06 |
| 5 | C1-C2-N3-O4 -58°; C2-N3-O4-H22 -131°; C2-N3-C5-C6 -100°; C6-C7-N8-N9 -165°; C7-N8-N9-H25 -87° | 3.14 |

## CCN(OC(=O)OC)c1nncnc1N

| conformer | shape | energy above the lowest (kcal/mol) |
| --- | --- | --- |
| 1 | C1-C2-N3-O4 68°; C2-N3-O4-C5 -112°; N3-O4-C5-O6 -12°; O4-C5-O7-C8 177°; C2-N3-C9-N10 -10°; hydrogen bond N15-H···O6 2.02 Å | 0.00 |
| 2 | C1-C2-N3-O4 -172°; C2-N3-O4-C5 112°; N3-O4-C5-O6 9°; O4-C5-O7-C8 -178°; C2-N3-C9-N10 13°; hydrogen bond N15-H···O6 2.05 Å | 0.54 |

## CCN(O[C@H](COCO)COc1ccnc(C)c1)c1ccc(C)[nH]1

| conformer | shape | energy above the lowest (kcal/mol) |
| --- | --- | --- |
| 1 | C1-C2-N3-O4 70°; C2-N3-O4-C5 -160°; N3-O4-C5-C6 -156°; O4-C5-C6-O7 -74°; C5-C6-O7-C8 63°; hydrogen bond O9-H···O4 2.08 Å | 0.00 |
| 2 | C1-C2-N3-O4 -57°; C2-N3-O4-C5 -109°; N3-O4-C5-C6 -68°; O4-C5-C6-O7 -62°; C5-C6-O7-C8 175°; hydrogen bond N24-H···O7 2.08 Å | 0.44 |
| 3 | C1-C2-N3-O4 73°; C2-N3-O4-C5 -155°; N3-O4-C5-C6 -163°; O4-C5-C6-O7 75°; C5-C6-O7-C8 68° | 2.75 |
| 4 | C1-C2-N3-O4 -57°; C2-N3-O4-C5 -125°; N3-O4-C5-C6 70°; O4-C5-C6-O7 -180°; C5-C6-O7-C8 -89° | 2.87 |
| 5 | C1-C2-N3-O4 57°; C2-N3-O4-C5 113°; N3-O4-C5-C6 -165°; O4-C5-C6-O7 69°; C5-C6-O7-C8 85° | 3.05 |

## CCN(c1cc(C(F)(F)F)co1)S(=O)(=O)c1ccccc1C(N)=O

| conformer | shape | energy above the lowest (kcal/mol) |
| --- | --- | --- |
| 1 | C1-C2-N3-C4 -56°; C2-N3-C4-C5 115°; C5-C6-C7-F8 -177°; C2-N3-S13-O14 -31°; N3-S13-C16-C17 -132°; hydrogen bond N23-H···O14 2.10 Å | 0.00 |
| 2 | C1-C2-N3-C4 -61°; C2-N3-C4-C5 133°; C5-C6-C7-F8 64°; C2-N3-S13-O14 -176°; N3-S13-C16-C17 -108°; hydrogen bond N23-H···O14 1.87 Å | 0.14 |
| 3 | C1-C2-N3-C4 63°; C2-N3-C4-C5 -90°; C5-C6-C7-F8 -56°; C2-N3-S13-O14 -173°; N3-S13-C16-C17 -127°; hydrogen bond N23-H···O14 2.10 Å | 0.43 |
| 4 | C1-C2-N3-C4 -66°; C2-N3-C4-C5 -78°; C5-C6-C7-F8 -58°; C2-N3-S13-O14 -175°; N3-S13-C16-C17 -127°; hydrogen bond N23-H···O14 2.12 Å | 0.44 |